Conformers (computed, isolated molecules, atoms numbered as in the SMILES, hydrogens last, ±0.004 eV):

CCC(C)(C)CC(=O)O:

{"conformer": "1", "shape": "C1-C2-C3-C4 -62°; C2-C3-C6-C7 59°; C3-C6-C7-O8 -82°; C6-C7-O9-H23 -179°", "delta_e_ev": 0.000}
{"conformer": "2", "shape": "C1-C2-C3-C4 -59°; C2-C3-C6-C7 58°; C3-C6-C7-O8 81°; C6-C7-O9-H23 179°", "delta_e_ev": 0.003}
{"conformer": "3", "shape": "C1-C2-C3-C4 -61°; C2-C3-C6-C7 173°; C3-C6-C7-O8 77°; C6-C7-O9-H23 179°", "delta_e_ev": 0.018}
{"conformer": "4", "shape": "C1-C2-C3-C4 59°; C2-C3-C6-C7 173°; C3-C6-C7-O8 76°; C6-C7-O9-H23 178°", "delta_e_ev": 0.022}
{"conformer": "5", "shape": "C1-C2-C3-C4 61°; C2-C3-C6-C7 -180°; C3-C6-C7-O8 0°; C6-C7-O9-H23 180°", "delta_e_ev": 0.026}

CCC(C)(C)COC:

{"conformer": "1", "shape": "C1-C2-C3-C4 65°; C2-C3-C6-O7 -54°; C3-C6-O7-C8 -179°", "delta_e_ev": 0.000}
{"conformer": "2", "shape": "C1-C2-C3-C4 -61°; C2-C3-C6-O7 180°; C3-C6-O7-C8 -179°", "delta_e_ev": 0.019}
{"conformer": "3", "shape": "C1-C2-C3-C4 61°; C2-C3-C6-O7 61°; C3-C6-O7-C8 180°", "delta_e_ev": 0.020}
{"conformer": "4", "shape": "C1-C2-C3-C4 180°; C2-C3-C6-O7 -176°; C3-C6-O7-C8 180°", "delta_e_ev": 0.031}

CCC(C)(C)F:

{"conformer": "1", "shape": "C1-C2-C3-C4 -57°", "delta_e_ev": 0.000}
{"conformer": "2", "shape": "C1-C2-C3-C4 -64°", "delta_e_ev": 0.008}

CCC(C)(C)NC(C)=O:

{"conformer": "1", "shape": "C1-C2-C3-C4 175°; C2-C3-N6-C7 57°; C3-N6-C7-C8 -178°", "delta_e_ev": 0.000}
{"conformer": "2", "shape": "C1-C2-C3-C4 -62°; C2-C3-N6-C7 178°; C3-N6-C7-C8 -177°", "delta_e_ev": 0.029}
{"conformer": "3", "shape": "C1-C2-C3-C4 -55°; C2-C3-N6-C7 179°; C3-N6-C7-C8 -176°", "delta_e_ev": 0.031}
{"conformer": "4", "shape": "C1-C2-C3-C4 57°; C2-C3-N6-C7 -63°; C3-N6-C7-C8 178°", "delta_e_ev": 0.036}
{"conformer": "5", "shape": "C1-C2-C3-C4 63°; C2-C3-N6-C7 84°; C3-N6-C7-C8 -178°", "delta_e_ev": 0.092}

CCC(C)(C)Oc1ccccc1:

{"conformer": "1", "shape": "C1-C2-C3-C4 177°; C2-C3-O6-C7 -70°; C3-O6-C7-C8 88°", "delta_e_ev": 0.000}
{"conformer": "2", "shape": "C1-C2-C3-C4 178°; C2-C3-O6-C7 -176°; C3-O6-C7-C8 94°", "delta_e_ev": 0.000}
{"conformer": "3", "shape": "C1-C2-C3-C4 -62°; C2-C3-O6-C7 -180°; C3-O6-C7-C8 92°", "delta_e_ev": 0.017}
{"conformer": "4", "shape": "C1-C2-C3-C4 62°; C2-C3-O6-C7 59°; C3-O6-C7-C8 88°", "delta_e_ev": 0.028}
{"conformer": "5", "shape": "C1-C2-C3-C4 -75°; C2-C3-O6-C7 64°; C3-O6-C7-C8 175°", "delta_e_ev": 0.045}

CCC(C)(C)S:

{"conformer": "1", "shape": "C1-C2-C3-C4 -59°; C2-C3-S6-H18 -70°", "delta_e_ev": 0.000}
{"conformer": "2", "shape": "C1-C2-C3-C4 -63°; C2-C3-S6-H18 -61°", "delta_e_ev": 0.018}